Computed bond lengths and angles of O=C(CC1CC1)/N=C\OC(F)(F)F (isolated molecules, atoms numbered as in the SMILES, hydrogens last):

bond: length (Å)
O1=C2: 1.203
C2-C3: 1.509
C3-C4: 1.509
C4-C5: 1.503
C5-C6: 1.504
C2-N7: 1.420
N7=C8: 1.249
C8-O9: 1.382
O9-C10: 1.357
C10-F11: 1.330
C10-F12: 1.333
C10-F13: 1.313
C6-C4: 1.501

angle: value (degrees)
O1-C2-C3: 124.7
O1-C2-N7: 121.2
C3-C2-N7: 114.0
C2-C3-C4: 112.3
C3-C4-C5: 119.9
C3-C4-C6: 118.9
C5-C4-C6: 60.1
C4-C5-C6: 59.9
C5-C6-C4: 60.1
C2-N7-C8: 121.3
N7-C8-O9: 122.0
C8-O9-C10: 116.0
O9-C10-F11: 111.9
O9-C10-F12: 111.6